Calculated forces (eV/Å, ±0.009) and positions (Å), a distorted molecule. Atoms in the order of the SMILES, hydrogens last

# C=C[C@H](CF)OC/C=C\CC(=O)O

Energy above the relaxed shape: 7.810 eV

C1: force (-6.196, 5.605, -6.195); at (3.396, 1.360, -1.277)
C2: force (-0.383, 1.038, -2.748); at (2.051, 1.112, -1.210)
C3: force (2.425, -1.923, -0.034); at (1.479, 0.093, -0.351)
C4: force (6.117, 3.700, 2.937); at (1.109, -1.266, -1.180)
F5: force (-1.103, -2.811, 1.291); at (0.711, -2.144, -0.317)
O6: force (-1.143, -0.309, 0.536); at (0.314, 0.585, 0.220)
C7: force (2.079, 0.422, 2.044); at (0.170, 0.116, 1.563)
C8: force (-2.463, -3.629, -2.583); at (-1.045, 0.622, 2.240)
C9: force (-1.541, 6.951, 2.869); at (-2.188, -0.103, 1.807)
C10: force (7.528, 0.719, -4.072); at (-2.551, -1.032, 0.773)
C11: force (18.531, 5.575, 9.172); at (-2.931, -0.366, -0.611)
O12: force (-22.458, -6.675, -10.559); at (-3.797, -0.553, -1.141)
O13: force (7.078, 0.576, 5.293); at (-2.163, 0.525, -1.400)
H14: force (3.732, -1.864, 3.138); at (4.069, 1.011, -0.671)
H15: force (0.350, -3.106, 2.489); at (3.566, 2.323, -2.091)
H16: force (2.407, -0.324, 1.343); at (1.203, 1.538, -1.934)
H17: force (-1.786, -0.709, 0.201); at (2.382, -0.025, 0.342)
H18: force (-4.826, 1.256, -3.795); at (0.444, -0.816, -1.716)
H19: force (-0.053, -1.025, -0.041); at (2.019, -1.447, -1.741)
H20: force (0.569, -0.765, 0.023); at (0.960, 0.672, 2.084)
H21: force (-0.314, 1.332, -0.496); at (0.337, -0.998, 1.689)
H22: force (-0.760, -0.378, -0.505); at (-0.936, 1.422, 2.979)
H23: force (1.755, -1.755, 0.474); at (-3.167, 0.562, 2.014)
H24: force (-2.849, 0.889, 1.149); at (-1.510, -1.631, 0.402)
H25: force (-2.836, -2.489, 0.762); at (-3.291, -1.635, 1.056)
H26: force (-3.862, -0.301, -2.694); at (-1.075, 0.663, -0.709)